Bond lengths and angles, computed (isolated molecules, atoms numbered as in the SMILES, hydrogens last)

O=C1NC(=O)[C@H](c2ccc(F)cc2)[C@H]1CO

bond: length (Å)
- O1=C2: 1.207
- C2-N3: 1.379
- N3-C4: 1.391
- C4=O5: 1.202
- C4-C6: 1.524
- C6-C7: 1.500
- C7:C8: 1.393
- C8:C9: 1.391
- C9:C10: 1.381
- C10-F11: 1.342
- C10:C12: 1.384
- C12:C13: 1.388
- C6-C14: 1.537
- C14-C15: 1.517
- C15-O16: 1.417
- C14-C2: 1.518
- C13:C7: 1.395

angle: value (degrees)
- O1-C2-N3: 125.6
- O1-C2-C14: 127.2
- N3-C2-C14: 107.1
- C2-N3-C4: 114.2
- N3-C4-O5: 124.8
- N3-C4-C6: 106.7
- O5-C4-C6: 128.5
- C4-C6-C7: 115.1
- C4-C6-C14: 103.8
- C7-C6-C14: 115.2
- C6-C7-C8: 119.9
- C6-C7-C13: 121.1
- C8-C7-C13: 118.9
- C7-C8-C9: 121.1

NCc1cncc(F)c1

bond: length (Å)
- N1-C2: 1.461
- C2-C3: 1.505
- C3:C4: 1.392
- C4:N5: 1.336
- N5:C6: 1.331
- C6:C7: 1.387
- C7-F8: 1.341
- C7:C9: 1.377
- C9:C3: 1.393

angle: value (degrees)
- N1-C2-C3: 110.8
- C2-C3-C4: 121.1
- C2-C3-C9: 120.9
- C4-C3-C9: 118.0
- C3-C4-N5: 124.2
- C4-N5-C6: 117.6
- N5-C6-C7: 121.6
- C6-C7-F8: 118.9
- C6-C7-C9: 121.3
- F8-C7-C9: 119.8
- C7-C9-C3: 117.3